**Effects of one substituent (computed, isolated molecules, 298.15 K, ±2 kJ/mol)**

Deprotonation enthalpy

substituent: molecule | product | deprotonation enthalpy (kJ/mol)
nitro: CC(=O)CC(N)C[N+](=O)[O-] | CC(=O)CC(N)[CH-][N+](=O)[O-] | 1463
formyl: CC(=O)CC(N)CC=O | CC(=O)CC(N)[CH-]C=O | 1478
acetyl: CC(=O)CC(N)CC(C)=O | CC(=O)[CH-]C(N)CC(C)=O | 1495
carboxy: CC(=O)CC(N)CC(=O)O | CC(=O)CC(N)[CH-]C(=O)O | 1507
methylsulfonyl: CC(=O)CC(N)CS(C)(=O)=O | CC(=O)CC(N)[CH-]S(C)(=O)=O | 1515
methoxycarbonyl: COC(=O)CC(N)CC(C)=O | COC(=O)[CH-]C(N)CC(C)=O | 1519
carbamoyl: CC(=O)CC(N)CC(N)=O | CC(=O)CC(N)[CH-]C(N)=O | 1530
cyano: CC(=O)CC(N)CC#N | CC(=O)CC(N)[CH-]C#N | 1539

Oxime formation with NO

substituent: molecule | product | reaction enthalpy (kJ/mol)
carbamoyl: NC(=O)CC(=O)c1cccc(C(=O)O)c1 | NC(=O)CC(=NO)c1cccc(C(=O)O)c1 + O | -51
bromo: O=C(O)c1cccc(C(=O)CBr)c1 | O=C(O)c1cccc(C(CBr)=NO)c1 + O | -47
fluoro: O=C(O)c1cccc(C(=O)CF)c1 | O=C(O)c1cccc(C(CF)=NO)c1 + O | -45
tert-butyl: CC(C)(C)CC(=O)c1cccc(C(=O)O)c1 | CC(C)(C)CC(=NO)c1cccc(C(=O)O)c1 + O | -45
mercapto: O=C(O)c1cccc(C(=O)CS)c1 | O=C(O)c1cccc(C(CS)=NO)c1 + O | -45
methoxy: COCC(=O)c1cccc(C(=O)O)c1 | COCC(=NO)c1cccc(C(=O)O)c1 + O | -45
phenyl: O=C(O)c1cccc(C(=O)Cc2ccccc2)c1 | O=C(O)c1cccc(C(Cc2ccccc2)=NO)c1 + O | -44
H: CC(=O)c1cccc(C(=O)O)c1 | CC(=NO)c1cccc(C(=O)O)c1 + O | -43
acetoxy: CC(=O)OCC(=O)c1cccc(C(=O)O)c1 | CC(=O)OCC(=NO)c1cccc(C(=O)O)c1 + O | -42
cyclopropyl: O=C(O)c1cccc(C(=O)CC2CC2)c1 | O=C(O)c1cccc(C(CC2CC2)=NO)c1 + O | -42
methyl: CCC(=O)c1cccc(C(=O)O)c1 | CCC(=NO)c1cccc(C(=O)O)c1 + O | -40
aminomethyl: NCCC(=O)c1cccc(C(=O)O)c1 | NCCC(=NO)c1cccc(C(=O)O)c1 + O | -36

Proton affinity

substituent: molecule | product | proton affinity (kJ/mol)
cyano: N#Cc1cnc(Cl)nc1 | N#Cc1cnc(Cl)[nH+]c1 | 817
methylsulfonyl: CS(=O)(=O)c1cnc(Cl)nc1 | CS(=O)(=O)c1cnc(Cl)[nH+]c1 | 841
carboxy: O=C(O)c1cnc(Cl)nc1 | O=C(O)c1cnc(Cl)[nH+]c1 | 854
acetyl: CC(=O)c1cnc(Cl)nc1 | CC(=O)c1cnc(Cl)[nH+]c1 | 863
methoxycarbonyl: COC(=O)c1cnc(Cl)nc1 | COC(=O)c1cnc(Cl)[nH+]c1 | 866
mercapto: Sc1cnc(Cl)nc1 | Sc1cnc(Cl)[nH+]c1 | 869
vinyl: C=Cc1cnc(Cl)nc1 | C=Cc1cnc(Cl)[nH+]c1 | 881
methoxy: COc1cnc(Cl)nc1 | COc1cnc(Cl)[nH+]c1 | 884
ethyl: CCc1cnc(Cl)nc1 | CCc1cnc(Cl)[nH+]c1 | 888
amino: Nc1cnc(Cl)nc1 | Nc1cnc(Cl)[nH+]c1 | 895
benzyl: Clc1ncc(Cc2ccccc2)cn1 | Clc1ncc(Cc2ccccc2)c[nH+]1 | 900
dimethylamino: CN(C)c1cnc(Cl)nc1 | CN(C)c1cnc(Cl)[nH+]c1 | 916